# Geometry of NC(=O)[C@H]1CC[C@H]([C@H]2CO2)C1, C8H13NO2, computed (isolated molecules, Å, at the energy minimum)

Rotational constants (GHz): 2.522, 0.605, 0.555

24
NC(=O)[C@H]1CC[C@H]([C@H]2CO2)C1
H -0.843 0.464 -1.416
H 1.386 -2.898 -3.113
C 1.299 -1.016 0.590
C 0.815 -1.420 -1.832
H 1.578 0.607 2.036
C 0.083 1.038 0.481
H -2.464 2.039 -0.244
C -0.677 0.061 -0.419
H -0.215 2.796 1.760
C -0.762 2.081 1.153
C 0.784 0.113 1.477
C -2.069 2.500 0.652
O -1.966 1.625 1.781
H 2.212 -0.693 0.089
H 0.561 -3.468 -1.703
H 1.520 -1.932 1.135
H -0.419 -2.091 -0.216
H -2.438 3.492 0.878
H 0.844 1.550 -0.115
C 0.184 -1.218 -0.471
H -1.640 -0.166 0.039
N 0.969 -2.714 -2.219
H 0.046 -0.261 2.190
O 1.213 -0.492 -2.512